Computed geometry (isolated molecules, Å, at the energy minimum)

O=CCCC(=O)C1CC1, C7H10O2:

19
O=CCCC(=O)C1CC1
O 1.7556 2.2486 0.2599
C 1.8790 1.7467 1.3505
C 1.7523 0.2717 1.6155
C 1.2142 -0.4815 0.4193
C -0.2471 -0.1788 0.1687
O -0.9188 0.4328 0.9750
C -0.8195 -0.6908 -1.0985
C -1.9041 0.1483 -1.7396
C -2.2700 -1.1245 -1.0690
H 2.1171 2.3710 2.2289
H 1.1066 0.1433 2.4852
H 2.7433 -0.0911 1.9020
H 1.7744 -0.2342 -0.4832
H 1.3025 -1.5616 0.5606
H -0.1469 -1.2258 -1.7521
H -1.9132 0.1888 -2.8173
H -2.1384 1.0651 -1.2209
H -2.7525 -1.0539 -0.1063
H -2.5346 -1.9741 -1.6785

Rotational constants (GHz): 3.623, 0.931, 0.873

CN([C@@H]1NCC[C@@H]1NO)[C@]12CCS[C@H]1CCc1ncnc(F)c12, C15H22FN5OS:

45
CN([C@@H]1NCC[C@@H]1NO)[C@]12CCS[C@H]1CCc1ncnc(F)c12
C 0.4477 1.9075 -1.5229
N 0.5012 0.8558 -0.5034
C 0.6621 -0.4153 -1.1935
N 0.6376 -1.6040 -0.3434
C 0.9699 -2.6650 -1.3070
C 1.9694 -2.0459 -2.3207
C 2.0037 -0.5587 -1.9488
N 3.0899 -0.3685 -0.9875
O 3.3571 1.0286 -0.8089
C -0.4853 0.8748 0.6049
C -0.9498 2.3028 0.9457
C 0.2292 3.0921 1.4976
S 1.2453 1.8897 2.4111
C 0.2722 0.4425 1.8875
C -0.6383 -0.0984 2.9780
C -1.3423 -1.3442 2.4621
C -2.1011 -1.0485 1.2079
N -3.1622 -1.8271 0.9504
C -3.8500 -1.5547 -0.1475
N -3.6142 -0.5590 -1.0041
C -2.5738 0.1791 -0.7125
F -2.3504 1.1924 -1.5543
C -1.7150 -0.0012 0.3654
H -0.2399 1.6706 -2.3399
H 0.1500 2.8565 -1.0970
H 1.4469 2.0351 -1.9314
H -0.1458 -0.5491 -1.9358
H 1.4603 -1.5164 0.2490
H 1.3723 -3.5267 -0.7810
H 0.0548 -2.9747 -1.8107
H 1.6368 -2.1788 -3.3483
H 2.9618 -2.4896 -2.2363
H 2.1000 0.1014 -2.8124
H 3.9489 -0.7028 -1.4080
H 2.8049 1.2447 -0.0458
H -1.4292 2.7989 0.1049
H -1.7042 2.2013 1.7257
H 0.8362 3.5372 0.7133
H -0.0997 3.8788 2.1721
H 0.9984 -0.3234 1.6379
H -1.3692 0.6570 3.2748
H -0.0446 -0.3269 3.8623
H -0.6083 -2.1209 2.2304
H -2.0374 -1.7569 3.1908
H -4.6958 -2.1903 -0.3704

Rotational constants (GHz): 0.320, 0.257, 0.204

CN([C@@H]1NCC[C@H]1NO)[C@@]12CCS[C@@H]1CCc1ncnc(F)c12, C15H22FN5OS:

45
CN([C@@H]1NCC[C@H]1NO)[C@@]12CCS[C@@H]1CCc1ncnc(F)c12
C 0.2775 -1.0734 -2.2601
N -0.1846 -0.6843 -0.9332
C 0.7145 -1.0945 0.1262
N 2.1443 -1.0088 -0.1706
C 2.7814 -1.7174 0.9451
C 1.8872 -2.9503 1.1566
C 0.5593 -2.5768 0.4901
N -0.6252 -2.8877 1.2760
O -0.6143 -2.0495 2.4546
C -0.8238 0.6272 -0.7260
C -1.7063 1.0114 -1.9212
C -2.8539 0.0181 -1.9871
S -3.3495 -0.2597 -0.2627
C -1.8313 0.4575 0.4451
C -2.0922 1.7398 1.2165
C -0.7902 2.1708 1.8731
C 0.2652 2.3822 0.8315
N 1.2411 3.2548 1.1353
C 2.1241 3.5138 0.1863
N 2.1092 3.0348 -1.0612
C 1.1495 2.1841 -1.3149
F 1.1172 1.7387 -2.5695
C 0.1885 1.7352 -0.4072
H 0.5334 -2.1304 -2.2311
H -0.5192 -0.9525 -2.9879
H 1.1610 -0.5390 -2.6059
H 0.4692 -0.5125 1.0206
H 2.4600 -0.0474 -0.2196
H 2.7921 -1.1106 1.8585
H 3.8082 -1.9752 0.6955
H 2.3166 -3.8358 0.6946
H 1.7418 -3.1557 2.2143
H 0.4229 -3.1421 -0.4325
H -1.4257 -2.5403 0.7486
H -0.7530 -2.6866 3.1577
H -2.1032 2.0082 -1.7231
H -1.1492 1.0599 -2.8531
H -2.5495 -0.9266 -2.4305
H -3.7007 0.4153 -2.5416
H -1.4464 -0.2727 1.1537
H -2.8630 1.5613 1.9652
H -2.4640 2.5225 0.5511
H -0.8904 3.0967 2.4366
H -0.4559 1.4019 2.5764
H 2.9272 4.1955 0.4298

Rotational constants (GHz): 0.302, 0.258, 0.206

O=C1O[C@@H](Br)C[C@H]1Br, C4H4Br2O2:

12
O=C1O[C@@H](Br)C[C@H]1Br
O 1.1315 -1.6275 1.7517
C 0.7095 -0.8734 0.9364
O 1.5149 -0.2715 0.0054
C 0.7730 0.5434 -0.8665
Br 0.5535 -0.3454 -2.5909
C -0.5593 0.8158 -0.1745
C -0.7142 -0.3742 0.7510
Br -1.7775 -1.8142 0.0015
H 1.3578 1.4266 -1.0869
H -1.3800 0.9525 -0.8689
H -0.4479 1.7176 0.4305
H -1.1614 -0.1497 1.7112

Rotational constants (GHz): 1.349, 0.691, 0.536

O=[N+]([O-])c1ccc([C@@H]2CCC=C[C@@H]2S)cc1, C12H13NO2S:

29
O=[N+]([O-])c1ccc([C@@H]2CCC=C[C@@H]2S)cc1
O 5.3659 -1.5474 -0.0011
N 4.6808 -1.0119 -0.8606
O 5.0951 -0.6391 -1.9486
C 3.2588 -0.8036 -0.5655
C 2.4597 -0.1904 -1.5160
C 1.1138 -0.0013 -1.2318
C 0.5708 -0.4220 -0.0177
C -0.8780 -0.2069 0.3342
C -1.8250 -0.0949 -0.8542
C -3.2692 -0.1662 -0.3708
C -3.5023 0.6980 0.8340
C -2.5201 1.2274 1.5681
C -1.0708 1.0054 1.2665
S -0.3159 2.5596 0.6590
C 1.4091 -1.0405 0.9132
C 2.7574 -1.2350 0.6526
H 2.8924 0.1295 -2.4505
H 0.4871 0.4847 -1.9646
H -1.1963 -1.0735 0.9264
H -1.6553 0.8558 -1.3658
H -1.6240 -0.8887 -1.5742
H -3.5266 -1.2009 -0.1233
H -3.9516 0.1296 -1.1693
H -4.5293 0.8914 1.1181
H -2.7502 1.8671 2.4102
H -0.5277 0.8211 2.1954
H -1.3595 2.9479 -0.0811
H 0.9978 -1.3813 1.8548
H 3.4130 -1.7138 1.3625

Rotational constants (GHz): 1.224, 0.225, 0.219